Conformers (calculated, gas phase, atoms numbered as in the SMILES, hydrogens last, machine-learned potential, ±0.1 kcal/mol):

C[S@](=O)/C(=C\N)C1CC1:

| conformer | shape | energy above the lowest (kcal/mol) |
| --- | --- | --- |
| 1 | C1-S2-C4-C5 93°; C4-C5-N6-H14 19°; S2-C4-C7-C8 -138°; hydrogen bond N6-H···O3 1.92 Å | 0.00 |
| 2 | C1-S2-C4-C5 123°; C4-C5-N6-H14 -15°; S2-C4-C7-C8 -133°; hydrogen bond N6-H···O3 1.96 Å | 1.06 |
| 3 | C1-S2-C4-C5 -129°; C4-C5-N6-H14 -15°; S2-C4-C7-C8 132° | 3.21 |
| 4 | C1-S2-C4-C5 -137°; C4-C5-N6-H14 158°; S2-C4-C7-C8 63° | 3.73 |

CN(C)[C@H]1C[C@H]1C(=O)OCC(N)=O:

| conformer | shape | energy above the lowest (kcal/mol) |
| --- | --- | --- |
| 1 | C1-N2-C4-C5 81°; C5-C6-C7-O8 175°; C6-C7-O9-C10 175°; C7-O9-C10-C11 -104°; O9-C10-C11-N12 7°; hydrogen bond N12-H···N2 2.06 Å | 0.00 |
| 2 | C1-N2-C4-C5 71°; C5-C6-C7-O8 -28°; C6-C7-O9-C10 180°; C7-O9-C10-C11 78°; O9-C10-C11-N12 0°; hydrogen bond N12-H···N2 2.17 Å | 2.07 |
| 3 | C1-N2-C4-C5 -157°; C5-C6-C7-O8 169°; C6-C7-O9-C10 176°; C7-O9-C10-C11 -178°; O9-C10-C11-N12 3° | 4.53 |